**Bond lengths and angles, calculated (gas phase, atoms numbered as in the SMILES, hydrogens last)**

CS(=O)(=O)c1ccc(C(=O)O)nn1:

bond	length (Å)
C1-S2	1.758
S2=O3	1.432
S2=O4	1.429
S2-C5	1.789
C5:C6	1.396
C6:C7	1.375
C7:C8	1.395
C8-C9	1.505
C9=O10	1.199
C9-O11	1.330
C8:N12	1.328
N12:N13	1.329
N13:C5	1.324
C1-H14	1.086
C1-H15	1.085
C1-H16	1.088
C6-H17	1.080
C7-H18	1.079
O11-H19	0.972

angle	value (degrees)
C1-S2-O3	109.5
C1-S2-O4	109.0
C1-S2-C5	103.6
O3-S2-O4	120.4
O3-S2-C5	105.8
O4-S2-C5	107.3
S2-C5-C6	118.9
S2-C5-N13	115.8
C6-C5-N13	125.2
C5-C6-C7	116.1
C6-C7-C8	116.6
C7-C8-C9	120.6
C7-C8-N12	124.1
C9-C8-N12	115.3

C1C[C@@H]2CON[C@H]2CS1:

bond	length (Å)
C1-C2	1.526
C2-C3	1.516
C3-C4	1.514
C4-O5	1.445
O5-N6	1.450
N6-C7	1.457
C7-C8	1.510
C8-S9	1.813
S9-C1	1.811
C7-C3	1.523
C1-H10	1.089
C1-H11	1.092
C2-H12	1.092
C2-H13	1.092
C3-H14	1.097
C4-H15	1.089
C4-H16	1.093
N6-H17	1.021
C7-H18	1.093
C8-H19	1.093
C8-H20	1.089

angle	value (degrees)
C2-C1-S9	113.6
C1-C2-C3	109.2
C2-C3-C4	118.7
C2-C3-C7	113.0
C4-C3-C7	99.8
C3-C4-O5	105.6
C4-O5-N6	109.4
O5-N6-C7	103.4
N6-C7-C8	114.4
N6-C7-C3	103.5
C8-C7-C3	112.5
C7-C8-S9	109.5
C8-S9-C1	99.9

C=CN(O)[C@@H]1CCCN(C(F)(F)F)[C@H]1[C@H](CO)[N+](=O)[O-]:

bond	length (Å)
C1=C2	1.332
C2-N3	1.403
N3-O4	1.415
N3-C5	1.462
C5-C6	1.532
C6-C7	1.525
C7-C8	1.522
C8-N9	1.475
N9-C10	1.402
C10-F11	1.329
C10-F12	1.360
C10-F13	1.340
N9-C14	1.478
C14-C15	1.533
C15-C16	1.538
C16-O17	1.405
C15-N18	1.503
N18=O19	1.211
N18-O20	1.237
C14-C5	1.538
C1-H21	1.078
C1-H22	1.077
C2-H23	1.082
O4-H24	0.967
C5-H25	1.090
C6-H26	1.091
C6-H27	1.090
C7-H28	1.090
C7-H29	1.091
C8-H30	1.090
C8-H31	1.085
C14-H32	1.091
C15-H33	1.085
C16-H34	1.083
C16-H35	1.094
O17-H36	0.962

angle	value (degrees)
C1-C2-N3	126.4
C2-N3-O4	111.2
C2-N3-C5	115.0
O4-N3-C5	110.5
N3-C5-C6	112.0
N3-C5-C14	109.8
C6-C5-C14	110.2
C5-C6-C7	113.4
C6-C7-C8	110.2
C7-C8-N9	112.0
C8-N9-C10	114.0
C8-N9-C14	109.8
C10-N9-C14	118.8
N9-C10-F11	110.6

C#Cc1cccc(C(=O)NC[N+](=O)[O-])c1:

bond	length (Å)
C1#C2	1.207
C2-C3	1.431
C3:C4	1.398
C4:C5	1.389
C5:C6	1.388
C6:C7	1.394
C7-C8	1.490
C8=O9	1.213
C8-N10	1.382
N10-C11	1.409
C11-N12	1.527
N12=O13	1.217
N12-O14	1.216
C7:C15	1.392
C15:C3	1.398
C1-H16	1.062
C4-H17	1.080
C5-H18	1.080
C6-H19	1.080
N10-H20	1.005
C11-H21	1.083
C11-H22	1.085
C15-H23	1.081

angle	value (degrees)
C1-C2-C3	179.7
C2-C3-C4	120.6
C2-C3-C15	120.1
C4-C3-C15	119.4
C3-C4-C5	120.2
C4-C5-C6	120.3
C5-C6-C7	119.9
C6-C7-C8	117.4
C6-C7-C15	120.0
C8-C7-C15	122.5
C7-C8-O9	122.7
C7-C8-N10	116.0
O9-C8-N10	121.3
C8-N10-C11	117.9

C=CC(CN)CN:

bond	length (Å)
C1=C2	1.333
C2-C3	1.495
C3-C4	1.534
C4-N5	1.456
C3-C6	1.534
C6-N7	1.456
C1-H8	1.081
C1-H9	1.082
C2-H10	1.088
C3-H11	1.096
C4-H12	1.093
C4-H13	1.091
N5-H14	1.012
N5-H15	1.012
C6-H16	1.091
C6-H17	1.093
N7-H18	1.012
N7-H19	1.012

angle	value (degrees)
C1-C2-C3	125.5
C2-C3-C4	110.5
C2-C3-C6	110.5
C4-C3-C6	110.0
C3-C4-N5	116.2
C3-C6-N7	116.1